**Calculated electron affinities of radicals (isolated molecules, 298.15 K, ±0.5 kcal/mol)**

radical: anion | electron affinity (kcal/mol)
[NH]CC1CCCC(S)N1: [NH-]CC1CCCC(S)N1 | 26.7
NCC1CCCC([S])N1: NCC1CCCC([S-])N1 | 52.0
C=CC[CH]C(=O)C=C: C=CC[CH-]C(=O)C=C | 47.1
[CH2]C(=O)CCCN(C)C: [CH2-]C(=O)CCCN(C)C | 41.2
CC(=O)[CH]CCN(C)C: CC(=O)[CH-]CCN(C)C | 40.6
C[C](C=O)S(C)(=O)=O: C[C-](C=O)S(C)(=O)=O | 70.3
[CH2]S(=O)(=O)C(C)C=O: [CH2-]S(=O)(=O)C(C)C=O | 61.0
[O]C(=O)C(=O)C(F)(F)F: O=C([O-])C(=O)C(F)(F)F | 106.2